Conformers of COC(=O)[C@@]1(N(C)C)CCS[C@@H]2[C@H]1C[C@@H]2O, computed (isolated molecules, atoms numbered as in the SMILES, hydrogens last, ±0.4 kJ/mol)

{"conformer": "1", "shape": "C1-O2-C3-O4 0°; O2-C3-C5-N6 64°; C3-C5-N6-C7 -87°; C14-C15-O16-H35 -58°; C3 on C5 equatorial; N6 on C5 axial; C15 on C12 axial; C14 on C13 axial", "relative_energy_kj_per_mol": 0.00}
{"conformer": "2", "shape": "C1-O2-C3-O4 0°; O2-C3-C5-N6 -109°; C3-C5-N6-C7 -78°; C14-C15-O16-H35 -58°; C3 on C5 equatorial; N6 on C5 axial; C15 on C12 axial; C14 on C13 axial", "relative_energy_kj_per_mol": 1.84}
{"conformer": "3", "shape": "C1-O2-C3-O4 0°; O2-C3-C5-N6 93°; C3-C5-N6-C7 68°; C14-C15-O16-H35 -58°; C3 on C5 equatorial; N6 on C5 axial; C15 on C12 axial; C14 on C13 axial", "relative_energy_kj_per_mol": 3.08}
{"conformer": "4", "shape": "C1-O2-C3-O4 -1°; O2-C3-C5-N6 50°; C3-C5-N6-C7 -172°; C14-C15-O16-H35 -74°", "relative_energy_kj_per_mol": 9.34}
{"conformer": "5", "shape": "C1-O2-C3-O4 0°; O2-C3-C5-N6 94°; C3-C5-N6-C7 -54°; C14-C15-O16-H35 77°; C3 on C5 equatorial; N6 on C5 axial; C15 on C12 axial; C14 on C13 axial", "relative_energy_kj_per_mol": 19.61}